Reaction energies (computed, gas phase, 298.15 K, ±3 kJ/mol)

reaction	type	reaction enthalpy (kJ/mol)	Gibbs energy of reaction (kJ/mol)
CNC1(NC=O)CCCCC1 + Cc1cncnc1 ⇌ CNC1(NC(=O)c2cncnc2)CCCCC1 + methane, C	reverse of the exchange of groups with methane	-29	-15
ethane, CC + CNC1(NC=O)CC1 ⇌ CNC1(NC(C)=O)CC1 + methane, C	reverse of the exchange of groups with methane	-37	-36
CNC1(NCCl)COCO1 + hydrogen chloride, Cl ⇌ CNC1(NC)COCO1 + chlorine, ClCl	reverse of the chlorination of a saturated carbon	144	143